Conformers (computed, isolated molecules, atoms numbered as in the SMILES, hydrogens last, from a machine-learned potential, ±0.004 eV)

**C=C(C)CCl**

| conformer | shape | ΔE (eV) |
| --- | --- | --- |
| 1 | C1-C2-C4-Cl5 116° | 0.000 |
| 2 | C1-C2-C4-Cl5 -1° | 0.038 |

**C=C(C)COC**

| conformer | shape | ΔE (eV) |
| --- | --- | --- |
| 1 | C1-C2-C4-O5 126°; C2-C4-O5-C6 -68° | 0.000 |
| 2 | C1-C2-C4-O5 126°; C2-C4-O5-C6 177° | 0.019 |
| 3 | C1-C2-C4-O5 0°; C2-C4-O5-C6 180° | 0.021 |
| 4 | C1-C2-C4-O5 -8°; C2-C4-O5-C6 -83° | 0.039 |

**C=C(C)Cc1ccccc1**

| conformer | shape | ΔE (eV) |
| --- | --- | --- |
| 1 | C1-C2-C4-C5 -116°; C2-C4-C5-C6 60° | 0.000 |
| 2 | C1-C2-C4-C5 117°; C2-C4-C5-C6 108° | 0.002 |
| 3 | C1-C2-C4-C5 0°; C2-C4-C5-C6 89° | 0.010 |

**C=C(C)NC(C)=O**

| conformer | shape | ΔE (eV) |
| --- | --- | --- |
| 1 | C1-C2-N4-C5 -1°; C2-N4-C5-C6 -178° | 0.000 |
| 2 | C1-C2-N4-C5 178°; C2-N4-C5-C6 -177° | 0.029 |
| 3 | C1-C2-N4-C5 0°; C2-N4-C5-C6 1° | 0.105 |
| 4 | C1-C2-N4-C5 179°; C2-N4-C5-C6 1° | 0.171 |

**C=C(C)OC(C)=O**

| conformer | shape | ΔE (eV) |
| --- | --- | --- |
| 1 | C1-C2-O4-C5 113°; C2-O4-C5-C6 178° | 0.000 |
| 2 | C1-C2-O4-C5 86°; C2-O4-C5-C6 -2° | 0.218 |

**C=C/C(C)=C/C#CC**

| conformer | shape | ΔE (eV) |
| --- | --- | --- |
| 1 | C1-C2-C3-C4 0° | 0.000 |
| 2 | C1-C2-C3-C4 145° | 0.141 |